Relaxed molecules: calculated positions (Å); atoms in the order of the SMILES, hydrogens last

C/C=C/[C@@H]1C[C@H]1c1ccc(F)cc1:

atom x y z
C1 1.80 -3.98 1.56
C2 1.28 -2.95 0.62
C3 1.50 -1.64 0.74
C4 0.99 -0.61 -0.19
C5 1.81 0.63 -0.46
C6 0.56 0.73 0.36
C7 -0.65 1.40 -0.19
C8 -0.57 2.62 -0.85
C9 -1.71 3.26 -1.34
C10 -2.93 2.64 -1.15
F11 -4.04 3.25 -1.62
C12 -3.06 1.43 -0.50
C13 -1.91 0.81 -0.02
H14 2.38 -3.52 2.36
H15 0.98 -4.54 2.02
H16 2.44 -4.70 1.05
H17 0.68 -3.30 -0.22
H18 2.10 -1.28 1.57
H19 0.40 -0.98 -1.02
H20 2.76 0.71 0.05
H21 1.79 1.02 -1.47
H22 0.71 0.85 1.43
H23 0.40 3.09 -0.99
H24 -1.66 4.20 -1.85
H25 -4.04 0.99 -0.38
H26 -1.99 -0.14 0.49

Angles: C1–C2–C3 124°, C2–C3–C4 125°, C3–C4–C5 120°, C3–C4–C6 119°, C5–C4–C6 59°, C4–C5–C6 60°, C4–C6–C5 60°, C4–C6–C7 120°, C5–C6–C7 120°, C6–C7–C8 122°, C6–C7–C13 120°, C8–C7–C13 119°, C7–C8–C9 121°, C8–C9–C10 118°, C9–C10–F11 118°, C9–C10–C12 123°, F11–C10–C12 119°, C10–C12–C13 118°, C7–C13–C12 121°

C2=C3 E: C1 and C4 on opposite sides

O=[N+]([O-])c1cc(CF)n[nH]1:

atom x y z
O1 0.04 2.71 -2.10
N2 -0.74 2.09 -1.39
O3 -1.92 2.33 -1.22
C4 -0.19 0.96 -0.69
C5 -0.77 0.07 0.18
C6 0.29 -0.78 0.51
C7 0.27 -1.96 1.43
F8 -1.00 -2.10 1.95
N9 1.43 -0.43 -0.10
N10 1.10 0.64 -0.83
H11 -1.79 0.04 0.51
H12 0.52 -2.87 0.90
H13 0.97 -1.82 2.25
H14 1.78 1.11 -1.40

Angles: O1–N2–O3 127°, O1–N2–C4 116°, O3–N2–C4 117°, N2–C4–C5 131°, N2–C4–N10 120°, C5–C4–N10 109°, C4–C5–C6 103°, C5–C6–C7 128°, C5–C6–N9 112°, C7–C6–N9 120°, C6–C7–F8 109°, C6–N9–N10 104°, C4–N10–N9 112°

O=N[C@@H](CCl)C[C@@H]1CO1:

atom x y z
O1 1.83 -2.53 1.16
N2 0.78 -1.97 1.34
C3 0.31 -1.18 0.16
C4 -1.17 -1.42 0.00
Cl5 -1.49 -3.12 -0.45
C6 0.64 0.28 0.47
C7 0.31 1.19 -0.67
C8 -0.13 2.57 -0.45
O9 -1.07 1.55 -0.81
H10 0.87 -1.52 -0.72
H11 -1.60 -0.79 -0.77
H12 -1.69 -1.23 0.94
H13 0.09 0.60 1.36
H14 1.70 0.35 0.69
H15 0.79 0.96 -1.61
H16 0.05 3.32 -1.21
H17 -0.22 2.93 0.57

Angles: O1–N2–C3 114°, N2–C3–C4 108°, N2–C3–C6 106°, C4–C3–C6 113°, C3–C4–Cl5 111°, C3–C6–C7 112°, C6–C7–C8 122°, C6–C7–O9 116°, C8–C7–O9 59°, C7–C8–O9 59°, C7–O9–C8 61°

C3 [C@@H]: H10, C4, C6 clockwise seen from N2